Electron affinities of radicals, calculated (gas phase, 298.15 K, ±0.5 kcal/mol):

radical: anion | electron affinity (kcal/mol)
O=C(O)[CH]N=CCC(=O)O: O=C(O)[CH-]N=CCC(=O)O | 62.1
O=C(O)[CH]C=NCC(=O)O: O=C(O)[CH-]C=NCC(=O)O | 74.4
[O]C(=O)CC=NCC(=O)O: O=C([O-])CC=NCC(=O)O | 95.6
[O]C(=O)CN=CCC(=O)O: O=C([O-])CN=CCC(=O)O | 101.3